Computed enthalpies of isomers of C9H17NO2S (gas phase, 298.15 K, ±0.2 kcal/mol)

isomer,enthalpy above the lowest of these (kcal/mol)
C=C[C@H](OC/C=C/[S@](C)=O)N(C)C,0.0
C=C[C@H](OC/C=C\[S@](C)=O)N(C)C,3.0
C=C[C@H](OC/C=C/[S@@](C)=O)N(C)C,0.3
C=C[C@H](OC/C=C\[S@@](C)=O)N(C)C,2.3